Calculated positions (Å) and forces (kcal/mol/Å, ±0.2), a distorted molecule. Atoms in the order of the SMILES, hydrogens last

## C/N=C(\CF)c1ccc([N+](=O)[O-])cc1

Energy above the relaxed shape: 46.7 kcal/mol

Positions:
C1 2.759 0.894 -2.282
N2 1.445 0.677 -1.690
C3 1.354 0.163 -0.492
C4 2.574 -0.194 0.225
F5 2.671 0.598 1.403
C6 -0.080 -0.014 0.028
C7 -1.057 0.121 -0.854
C8 -2.397 -0.015 -0.377
C9 -2.606 -0.372 1.034
N10 -3.871 -0.568 1.507
O11 -4.876 -0.383 0.747
O12 -3.993 -0.781 2.702
C13 -1.505 -0.455 1.894
C14 -0.211 -0.338 1.373
H15 3.014 0.032 -3.033
H16 2.655 1.737 -3.067
H17 3.537 1.117 -1.648
H18 2.362 -1.202 0.689
H19 3.388 -0.216 -0.195
H20 -0.932 0.352 -1.870
H21 -3.300 0.026 -0.935
H22 -1.660 -0.713 2.916
H23 0.636 -0.508 2.030

Forces:
C1 -46.0 -7.1 -108.3
N2 3.5 -15.8 21.4
C3 -19.3 38.0 -71.1
C4 -206.8 -46.4 182.3
F5 7.5 5.5 -13.6
C6 127.0 -10.1 33.2
C7 -123.3 2.9 0.1
C8 22.5 -26.1 63.0
C9 90.5 30.9 -85.9
N10 -104.0 21.5 5.3
O11 44.5 -13.8 19.8
O12 -3.7 -11.3 9.1
C13 6.0 -12.3 -14.5
C14 -35.2 0.1 11.2
H15 -7.7 25.4 40.6
H16 2.1 -22.2 35.7
H17 40.2 7.6 32.7
H18 11.7 12.5 -17.7
H19 187.9 4.8 -107.9
H20 12.7 5.7 -22.4
H21 -5.8 4.9 -18.1
H22 -2.1 -0.9 10.8
H23 -2.3 6.3 -5.9